Enthalpies of homolysis (calculated, gas phase, 298.15 K, from a machine-learned potential, ±2 kJ/mol):

COc1c[nH]c(C=Cc2nc3c([nH]2)CCNC3)c1

bond,radicals formed,enthalpy of homolysis (kJ/mol)
C-O,[CH3] + [O]c1c[nH]c(C=Cc2nc3c([nH]2)CCNC3)c1,236.7
N-H,COc1c[nH]c(C=CC2=NC3=C(CCNC3)[N]2)c1 + [H],339.9
C-H,COc1c[nH]c(C=Cc2nc3c([nH]2)CCN[CH]3)c1 + [H],346.0
N-H,COC1=C[N]C(C=Cc2nc3c([nH]2)CCNC3)=C1 + [H],353.2
C-H,COc1c[nH]c(C=Cc2nc3c([nH]2)[CH]CNC3)c1 + [H],355.5
C-H,COc1c[nH]c(C=Cc2nc3c([nH]2)C[CH]NC3)c1 + [H],386.3
N-H,COc1c[nH]c(C=Cc2nc3c([nH]2)CC[N]C3)c1 + [H],401.2
C-H,[CH2]Oc1c[nH]c(C=Cc2nc3c([nH]2)CCNC3)c1 + [H],405.6
C-O,C[O] + [c]1c[nH]c(C=Cc2nc3c([nH]2)CCNC3)c1,434.3
C-H,COc1c[nH]c([C]=Cc2nc3c([nH]2)CCNC3)c1 + [H],456.9
C-H,COc1c[nH]c(C=[C]c2nc3c([nH]2)CCNC3)c1 + [H],460.1
C-H,COc1[c][nH]c(C=Cc2nc3c([nH]2)CCNC3)c1 + [H],488.0
C-H,COc1[c]c(C=Cc2nc3c([nH]2)CCNC3)[nH]c1 + [H],501.1
C-C,[CH]=Cc1cc(OC)c[nH]1 + [c]1nc2c([nH]1)CCNC2,542.0
C-C,COc1c[c][nH]c1 + [CH]=Cc1nc2c([nH]1)CCNC2,551.9

COc1c[nH]c(Oc2ccccc2)n1

bond,radicals formed,enthalpy of homolysis (kJ/mol)
C-O,[CH3] + [O]c1c[nH]c(Oc2ccccc2)n1,227.4
C-O,COc1c[nH]c([O])n1 + [c]1ccccc1,250.9
N-H,COC1=C[N]C(Oc2ccccc2)=N1 + [H],324.4
C-O,COc1c[nH][c]n1 + [O]c1ccccc1,360.0
C-H,[CH2]Oc1c[nH]c(Oc2ccccc2)n1 + [H],407.8
C-O,C[O] + [c]1c[nH]c(Oc2ccccc2)n1,445.7
C-H,COc1c[nH]c(Oc2c[c]ccc2)n1 + [H],471.4
C-H,COc1[c][nH]c(Oc2ccccc2)n1 + [H],473.6
C-H,COc1c[nH]c(Oc2[c]cccc2)n1 + [H],474.6
C-H,COc1c[nH]c(Oc2cc[c]cc2)n1 + [H],474.7

COc1c[nH]cc1C#N

bond,radicals formed,enthalpy of homolysis (kJ/mol)
C-O,[CH3] + N#Cc1c[nH]cc1[O],252.0
N-H,COC1=C[N]C=C1C#N + [H],372.5
C-H,[CH2]Oc1c[nH]cc1C#N + [H],411.2
C-O,C[O] + N#Cc1[c]c[nH]c1,441.2
C-H,COc1[c][nH]cc1C#N + [H],501.9
C-H,COc1c[nH][c]c1C#N + [H],506.7
C-C,COc1[c]c[nH]c1 + [C]#N,599.1